Calculated forces (±0.009 eV/Å), one bond to hydrogen stretched or pressed. Atoms in the order of the SMILES, hydrogens last

molecule                      bond    relaxed length (Å)  length (Å)  force on H, away from its neighbour (eV/Å)  energy above the relaxed shape (eV)
C#CCc1cc(-c2ccc(C)cc2)n[nH]1  C9–H21  1.082               0.995       3.919                                       0.157